Distorted molecules, calculated positions (Å) and forces (meV/Å, ±9). Atoms in the order of the SMILES, hydrogens last

O=C1NC(=O)[C@@H](C(F)(F)F)[C@@H]1F

Energy above the relaxed shape: 5282 meV

atom  x (Å)   y (Å)   z (Å)   Fx (meV/Å)  Fy (meV/Å)  Fz (meV/Å)
O1    -0.104  -2.428  -1.865  -807        4076        3688
C2    -0.145  -1.500  -0.936  1567        -4739       -9113
N3    0.105   -1.729  0.282   907         -8280       7982
C4    -0.090  -0.793  1.203   -2613       5089        -17758
O5    -0.004  -0.701  2.251   1776        -325        18802
C6    -0.509  0.446   0.259   3261        2503        -169
C7    0.296   1.811   0.538   3887        -11036      6699
F8    0.259   2.614   -0.313  -1686       7181        -5046
F9    1.758   1.422   0.510   -1970       126         74
F10   0.163   2.068   1.858   -627        1705        -1261
C11   -0.121  -0.030  -1.153  -5999       -2103       4404
F12   -1.085  0.285   -1.971  -2812       927         -2807
H13   0.110   -2.766  0.900   274         3234        -3353
H14   -1.503  0.795   0.364   -1392       -458        -170
H15   0.671   0.336   -1.534  6235        2103        -1975

OB(O)/C=C\C=C\c1ccco1

Energy above the relaxed shape: 6187 meV

atom  x (Å)   y (Å)   z (Å)   Fx (meV/Å)  Fy (meV/Å)  Fz (meV/Å)
O1    -2.605  0.283   1.388   -1509       1024        2524
B2    -3.525  -0.247  0.525   11779       -641        -3268
O3    -4.716  -0.216  0.763   -9437       -1052       -215
C4    -2.666  -0.869  -0.819  -4855       1159        3121
C5    -1.392  -0.772  -1.117  -7059       -6487       -9489
C6    -0.512  -0.137  -0.519  13244       2775        2929
C7    0.825   -0.367  -1.019  681         1905        3513
C8    2.186   0.135   -0.148  -8417       -6287       -12266
C9    2.317   0.805   0.840   363         6780        12454
C10   3.754   1.063   0.965   -505        755         3286
C11   4.314   0.447   -0.044  639         -215        -4513
O12   3.172   -0.025  -0.983  5247        102         2220
H13   -3.131  0.609   2.180   1265        -397        -1183
H14   -5.210  -0.681  0.041   240         782         1232
H15   -3.401  -1.234  -1.474  -261        -1146       -1412
H16   -1.137  -1.356  -2.277  -325        1861        3472
H17   -0.535  0.225   0.471   -590        741         675
H18   1.112   -0.872  -1.961  -555        384         681
H19   1.568   1.124   1.706   1577        -925        -2406
H20   4.248   1.518   1.888   -666        -638        -1775
H21   5.301   0.536   -0.527  -856        -482        419

C[Si](C)(C)c1ccc(C2CCC2)o1

Energy above the relaxed shape: 981 meV

atom  x (Å)   y (Å)   z (Å)   Fx (meV/Å)  Fy (meV/Å)  Fz (meV/Å)
C1    0.929   3.829   0.505   -8          -13         -5
Si2   1.321   2.008   0.403   22          6           0
C3    2.023   1.385   2.015   -26         9           -8
C4    2.527   1.662   -0.978  4           -4          16
C5    -0.285  1.138   0.048   -26         22          -7
C6    -1.562  1.579   -0.141  15          -33         -4
C7    -2.375  0.431   -0.394  20          -17         15
C8    -1.546  -0.645  -0.344  -13         35          -5
C9    -1.759  -2.095  -0.508  -4          -14         8
C10   -0.849  -2.893  -1.479  -268        -164        -54
C11   -0.895  -4.071  -0.483  -2737       -2091       -755
C12   -1.298  -3.063  0.614   -291        -179        -110
O13   -0.275  -0.237  -0.078  17          -5          11
H14   0.506   4.193   -0.432  1           3           1
H15   1.833   4.404   0.708   5           5           2
H16   0.215   4.035   1.303   0           3           2
H17   2.188   0.308   1.973   7           -9          -2
H18   2.978   1.864   2.237   10          -3          2
H19   1.342   1.586   2.843   0           2           2
H20   3.489   2.140   -0.787  -5          -6          -2
H21   2.149   2.028   -1.933  -3          2           -4
H22   2.698   0.589   -1.076  3           2           -4
H23   -1.880  2.607   -0.105  -3          7           3
H24   -3.434  0.401   -0.583  -6          1           -9
H25   -2.809  -2.267  -0.746  13          -16         1
H26   -1.215  -3.051  -2.492  25          21          13
H27   0.142   -2.444  -1.515  41          -54         33
H28   0.016   -4.645  -0.334  -229        -239        -74
H29   -1.959  -4.955  -0.783  3336        2737        939
H30   -2.040  -3.365  1.350   23          24          9
H31   -0.424  -2.660  1.123   80          -33         -14

CS(=O)(=O)N1CCN=N1

Energy above the relaxed shape: 1665 meV

atom  x (Å)   y (Å)   z (Å)   Fx (meV/Å)  Fy (meV/Å)  Fz (meV/Å)
C1    -0.343  -2.474  -0.358  1514        -823        3266
S2    -0.804  -0.842  -0.736  7343        -3861       -6711
O3    -2.058  -0.632  -0.399  -10035      2156        4367
O4    -0.588  -0.695  -2.150  1157        468         224
N5    0.312   0.043   0.012   154         1980        10
C6    0.301   1.517   -0.476  2284        -1395       3644
C7    0.869   2.112   0.967   -1030       -3090       -2987
N8    0.490   1.082   1.941   -700        -1661       -385
N9    0.090   0.005   1.399   1560        2154        1074
H10   -0.457  -2.615  0.813   461         309         -2285
H11   0.724   -2.654  -0.668  -1227       204         364
H12   -1.011  -3.202  -0.792  -267        252         -487
H13   1.039   1.545   -1.280  -789        504         -43
H14   -0.717  1.814   -0.556  -567        446         -951
H15   1.905   2.287   0.896   1295        -5          289
H16   0.361   2.952   1.241   -1153       2363        611